Distorted molecules: computed positions (Å), relaxed positions (Å), forces (eV/Å, ±0.009) and work on the way back, half of force times distance (eV); atoms in the order of the SMILES, hydrogens last

**OC(O)(CF)c1ccc(F)cc1**

20
positions, relaxed positions, forces, work
O -2.342 -0.743 0.148 -2.331 -0.724 0.100 0.407 0.512 -0.231 0.013
C -1.391 0.351 0.320 -1.410 0.318 0.316 -4.506 -1.067 0.214 0.060
O -1.883 1.495 -0.238 -1.840 1.501 -0.296 9.439 -2.758 -5.920 0.366
C -1.342 0.493 1.781 -1.345 0.505 1.825 0.605 0.306 2.855 0.064
F -2.511 1.043 2.314 -2.545 1.042 2.264 -0.001 -0.119 -0.647 0.016
C -0.162 0.037 -0.299 -0.034 -0.019 -0.212 3.794 -4.847 0.719 0.410
C 0.761 0.961 -0.626 0.807 0.974 -0.710 1.690 3.935 -2.786 0.181
C 2.007 0.658 -1.178 2.089 0.660 -1.145 2.833 -1.907 0.031 0.115
C 2.523 -0.722 -1.121 2.511 -0.654 -1.063 -0.524 4.343 -1.019 0.121
F 3.787 -0.924 -1.575 3.749 -0.963 -1.480 -1.049 -0.254 0.448 0.046
C 1.701 -1.682 -0.655 1.704 -1.663 -0.570 -1.279 -0.782 0.944 0.031
C 0.385 -1.326 -0.211 0.423 -1.334 -0.142 -0.825 -0.563 0.542 0.005
H -2.442 -0.867 -0.803 -2.448 -0.800 -0.851 -0.013 0.021 0.113 -0.002
H -2.571 1.790 0.109 -2.631 1.780 0.177 -9.493 3.649 5.225 0.444
H -0.555 1.180 2.073 -0.550 1.205 2.075 0.255 0.159 -0.164 0.002
H -1.182 -0.436 2.337 -1.193 -0.451 2.320 0.005 -0.067 -0.550 0.005
H 0.524 2.066 -0.752 0.450 1.991 -0.770 -0.132 -1.573 0.615 0.058
H 2.780 1.395 -1.584 2.753 1.413 -1.544 -1.599 -0.759 0.751 0.030
H 2.109 -2.683 -0.559 2.075 -2.676 -0.529 -0.448 -0.046 0.084 0.009
H -0.208 -2.182 0.307 -0.233 -2.105 0.237 0.843 1.816 -1.224 0.102

Sum of the work: 2.077 eV. Energy above the relaxed shape: 2.009 eV

**C/C=C/C=N/B(O)O**

16
positions, relaxed positions, forces, work
C 3.261 -0.187 -0.907 3.228 -0.208 -0.860 -1.109 0.549 3.365 0.092
C 1.773 -0.189 -0.858 1.737 -0.192 -0.890 -1.318 -0.524 -2.467 0.064
C 0.983 -0.078 0.192 0.952 0.012 0.176 -2.641 0.595 0.079 0.067
C -0.583 -0.025 0.120 -0.498 0.014 0.060 5.445 -1.035 -5.064 0.363
N -1.258 0.217 1.098 -1.262 0.208 1.067 -3.593 0.017 2.310 -0.029
B -2.718 0.121 0.804 -2.707 0.192 0.843 -0.103 1.660 3.483 0.126
O -3.569 0.475 1.865 -3.544 0.458 1.887 0.867 -0.374 -0.177 0.012
O -3.325 -0.159 -0.333 -3.246 -0.083 -0.380 12.919 -1.776 -2.191 0.494
H 3.707 0.532 -1.516 3.634 0.557 -1.522 0.410 1.387 -0.938 0.005
H 3.611 -0.074 0.160 3.604 -0.033 0.146 -0.060 0.076 -1.146 0.010
H 3.590 -1.106 -1.227 3.610 -1.167 -1.211 0.806 -2.223 -0.813 0.069
H 1.186 -0.398 -1.811 1.261 -0.358 -1.852 1.064 0.358 0.880 0.029
H 1.358 0.139 1.150 1.367 0.185 1.162 0.507 0.110 1.248 0.012
H -0.949 -0.169 -0.969 -0.896 -0.160 -0.947 0.188 0.021 1.496 0.022
H -3.076 0.638 2.687 -3.035 0.629 2.680 -0.251 -0.095 -0.746 -0.002
H -4.130 -0.074 -0.282 -4.203 -0.053 -0.357 -13.131 1.255 0.680 0.467

Sum of the work: 1.802 eV. Energy above the relaxed shape: 1.677 eV

**O=C(/C=C/OC(F)(F)F)Cc1ccncc1**

24
positions, relaxed positions, forces, work
O -2.396 -0.066 0.867 -2.395 -0.073 0.852 -1.136 0.499 0.684 -0.007
C -1.437 -0.565 0.363 -1.409 -0.571 0.348 1.720 -0.963 -0.703 0.032
C -0.926 -0.149 -0.982 -0.904 -0.162 -0.982 0.795 -1.007 0.768 0.015
C -1.565 0.774 -1.660 -1.559 0.775 -1.660 -0.356 0.217 -0.034 -0.001
O -1.120 1.135 -2.889 -1.115 1.167 -2.896 0.063 0.914 -0.935 0.018
C -1.809 2.141 -3.508 -1.835 2.149 -3.494 -1.347 0.405 1.771 0.032
F -1.283 2.416 -4.641 -1.276 2.398 -4.658 0.864 0.045 -0.970 0.011
F -1.856 3.282 -2.756 -1.848 3.263 -2.770 0.325 -1.021 -0.444 0.014
F -3.091 1.795 -3.702 -3.100 1.787 -3.689 0.219 -0.084 0.064 0.000
C -0.588 -1.669 1.070 -0.600 -1.634 1.067 -1.106 2.282 1.445 0.044
C 0.752 -1.076 1.442 0.747 -1.083 1.456 -0.724 0.402 0.640 0.005
C 0.821 -0.002 2.329 0.842 -0.019 2.350 1.624 0.106 0.198 0.018
C 2.066 0.522 2.721 2.097 0.480 2.672 0.512 -4.193 -3.940 0.193
N 3.210 -0.010 2.176 3.240 0.003 2.171 -0.251 0.251 0.237 -0.003
C 3.135 -1.035 1.284 3.140 -1.015 1.315 -0.544 2.060 2.065 0.051
C 1.929 -1.566 0.939 1.931 -1.584 0.927 -0.391 -1.600 -1.509 0.023
H -0.017 -0.595 -1.380 -0.010 -0.619 -1.385 -0.221 0.026 0.117 -0.001
H -2.444 1.237 -1.268 -2.449 1.255 -1.278 -0.432 0.344 -0.004 0.004
H -1.170 -1.973 1.969 -1.165 -1.937 1.945 0.500 0.173 -0.599 0.012
H -0.479 -2.473 0.425 -0.472 -2.495 0.410 0.287 -1.587 -1.207 0.028
H -0.031 0.426 2.749 -0.046 0.414 2.787 -1.499 0.492 0.512 0.018
H 2.212 1.293 3.357 2.192 1.306 3.366 0.183 2.242 1.941 0.021
H 4.060 -1.402 0.935 4.072 -1.395 0.916 0.795 -0.334 -0.432 0.008
H 1.880 -2.403 0.228 1.921 -2.411 0.230 0.120 0.332 0.336 0.001

Sum of the work: 0.536 eV. Energy above the relaxed shape: 0.524 eV

**N#C/N=C\C=C\O**

11
positions, relaxed positions, forces, work
N 2.320 2.210 0.892 2.320 2.210 0.892 0.004 0.018 0.012 0.000
C 2.193 1.207 0.319 2.193 1.207 0.319 -0.005 -0.015 -0.015 0.000
N 2.135 0.048 -0.359 2.135 0.048 -0.359 -0.007 -0.008 -0.002 0.000
C 0.974 -0.507 -0.482 0.974 -0.507 -0.482 -0.019 0.005 0.006 0.000
C -0.276 -0.021 0.032 -0.276 -0.021 0.032 -0.025 0.110 0.076 0.000
C -1.397 -0.733 -0.181 -1.397 -0.733 -0.181 0.058 5.565 3.275 0.000
O -2.628 -0.418 0.235 -2.628 -0.418 0.235 -0.077 0.138 0.091 0.000
H 0.961 -1.442 -1.033 0.961 -1.442 -1.033 0.008 -0.007 -0.007 0.000
H -0.291 0.911 0.584 -0.291 0.911 0.584 0.020 -0.008 -0.008 0.000
H -1.387 -1.552 -0.666 -1.386 -1.664 -0.732 0.061 -5.766 -3.412 0.436
H -2.605 0.412 0.723 -2.605 0.412 0.723 -0.019 -0.032 -0.016 0.000

Sum of the work: 0.436 eV. Energy above the relaxed shape: 0.382 eV